**Calculated geometry and vibrations of FC[C@@H]1CC[C@@H]1C1CC1, C8H13F (gas phase, Å, at the energy minimum)**

22
FC[C@@H]1CC[C@@H]1C1CC1 C8H13F
H -2.525 1.034 -1.301
H 3.136 -0.513 0.405
C 1.674 -1.987 -0.394
C -0.208 -0.218 -0.528
H -2.114 -1.387 -0.859
H -2.774 1.188 0.449
H 2.031 -2.766 0.262
H 0.827 -0.849 1.293
H 0.866 1.805 1.235
H 2.446 -0.077 -1.223
H -0.292 1.986 -0.958
C -2.105 0.812 -0.322
C -0.219 1.774 1.130
H -0.630 2.770 1.300
C -0.623 1.251 -0.222
C 2.334 -0.638 -0.306
H -0.026 -0.315 -1.601
H -1.725 -1.011 0.833
C -1.652 -0.661 -0.194
H 1.349 -2.324 -1.367
F -0.706 0.955 2.149
C 0.936 -0.829 0.217

Harmonic vibrations (cm^-1): 70, 103, 134, 161, 208, 273, 289, 401, 454, 552, 712, 751, 785, 806, 837, 894, 902, 926, 955, 976, 988, 1005, 1025, 1048, 1070, 1080, 1125, 1146, 1148, 1200, 1204, 1221, 1232, 1247, 1262, 1271, 1279, 1307, 1321, 1377, 1419, 1446, 1474, 1481, 1503, 1512, 1518, 3034, 3046, 3061, 3070, 3075, 3103, 3121, 3138, 3138, 3145, 3168, 3225, 3239
Zero-point energy: 512 kJ/mol
Entropy at 298.15 K (vibrations below 60 cm^-1 counted as 60): 388.1 J/(mol K)
Rotational constants (GHz): 2.509, 1.216, 1.018